**Computed isomers of C11H6F4 (isolated molecules, 298.15 K, ±0.7 kcal/mol)**

isomer: ΔH relative to the lowest isomer listed (kcal/mol)
Fc1cccc2ccc(C(F)(F)F)cc12: 0.0
Fc1ccc2cccc(C(F)(F)F)c2c1: 1.1